Conformers, computed (isolated molecules, atoms numbered as in the SMILES, hydrogens last, machine-learned potential, ±0.4 kJ/mol)

C#CC/C=N/OC(=O)Cc1ccc(Cl)cc1:

conformer  shape                                                                                           energy above the lowest (kJ/mol)
1          C2-C3-C4-N5 115°; C4-N5-O6-C7 158°; N5-O6-C7-O8 175°; O6-C7-C9-C10 -69°; C7-C9-C10-C11 124°     0.00
2          C2-C3-C4-N5 124°; C4-N5-O6-C7 -175°; N5-O6-C7-O8 -180°; O6-C7-C9-C10 76°; C7-C9-C10-C11 56°     0.16
3          C2-C3-C4-N5 -126°; C4-N5-O6-C7 -173°; N5-O6-C7-O8 -178°; O6-C7-C9-C10 76°; C7-C9-C10-C11 -120°  0.18
4          C2-C3-C4-N5 4°; C4-N5-O6-C7 -170°; N5-O6-C7-O8 -177°; O6-C7-C9-C10 75°; C7-C9-C10-C11 -118°     0.21

N#C[C@@H](N)[C@@]1(C[C@@H](Cc2nn[nH]n2)C(F)(F)F)CCCNC1:

conformer  shape                                                                                                                                                           energy above the lowest (kJ/mol)
1          C2-C3-N4-H24 -69°; C2-C3-C5-C6 -84°; C3-C5-C6-C7 66°; C5-C6-C7-C8 96°; C6-C7-C8-C9 -97°; C3 on C5 axial; C6 on C5 equatorial                                    0.00
2          C2-C3-N4-H24 67°; C2-C3-C5-C6 67°; C3-C5-C6-C7 -142°; C5-C6-C7-C8 154°; C6-C7-C8-C9 -64°; C3 on C5 axial; C6 on C5 equatorial; hydrogen bond N4-H···N21 2.23 Å  4.63
3          C2-C3-N4-H24 34°; C2-C3-C5-C6 -62°; C3-C5-C6-C7 -64°; C5-C6-C7-C8 135°; C6-C7-C8-C9 -62°; hydrogen bond N4-H···N10 2.14 Å                                       5.10
4          C2-C3-N4-H24 -67°; C2-C3-C5-C6 -80°; C3-C5-C6-C7 71°; C5-C6-C7-C8 100°; C6-C7-C8-C9 -163°; C3 on C5 axial; C6 on C5 equatorial                                  7.61
5          C2-C3-N4-H24 -61°; C2-C3-C5-C6 -78°; C3-C5-C6-C7 48°; C5-C6-C7-C8 77°; C6-C7-C8-C9 58°                                                                          24.06